Reaction enthalpies from bond strengths (calculated, isolated molecules, 298.15 K, bond dissociation enthalpies in kJ/mol, from a machine-learned potential, ±2 kJ/mol)

COCCCC=O + hydrogen fluoride (F) → COCCCF + formaldehyde (C=O): ΔH 79.8 kJ/mol
  broken: C-C in COCCCC=O 354.0, F-H in hydrogen fluoride (F) 570.3
  formed: C-F in COCCCF 476.0, C-H in formaldehyde (C=O) 368.5

COCCCF + hydrogen ([H][H]) → fluoromethane (CF) + CCOC: ΔH -26.1 kJ/mol
  broken: C-C in COCCCF 390.1, H-H in hydrogen ([H][H]) 435.4
  formed: C-H in fluoromethane (CF) 422.7, C-H in CCOC 428.9

COCCCOC(C)=O + methane (C) → COCC(C)COC(C)=O + hydrogen ([H][H]): ΔH 46.6 kJ/mol
  broken: C-H in COCCCOC(C)=O 423.7, C-H in methane (C) 438.0
  formed: C-C in COCC(C)COC(C)=O 379.7, H-H in hydrogen ([H][H]) 435.4

COCCCSC + hydrogen peroxide (OO) → COCC(O)CSC + water (O): ΔH -277.0 kJ/mol
  broken: C-H in COCCCSC 413.8, O-O in hydrogen peroxide (OO) 209.5
  formed: C-O in COCC(O)CSC 403.9, H-O in water (O) 496.4

COCCCc1ccc(C#N)cc1 + methane (C) → CCOC + CCc1ccc(C#N)cc1: ΔH 16.1 kJ/mol
  broken: C-C in COCCCc1ccc(C#N)cc1 369.2, C-H in methane (C) 438.0
  formed: C-C in CCOC 364.9, C-H in CCc1ccc(C#N)cc1 426.2

COCCOc1ccccc1 + hydrogen fluoride (F) → COC(F)COc1ccccc1 + hydrogen ([H][H]): ΔH 44.5 kJ/mol
  broken: C-H in COCCOc1ccccc1 397.0, F-H in hydrogen fluoride (F) 570.3
  formed: C-F in COC(F)COc1ccccc1 487.4, H-H in hydrogen ([H][H]) 435.4

COCCS(C)(=O)=O + hydrogen peroxide (OO) → water (O) + COC(O)CS(C)(=O)=O: ΔH -308.9 kJ/mol
  broken: H-C in COCCS(C)(=O)=O 392.9, O-O in hydrogen peroxide (OO) 209.5
  formed: H-O in water (O) 496.4, C-O in COC(O)CS(C)(=O)=O 414.9

COCC[N+](=O)[O-] + hydrogen ([H][H]) → CC[N+](=O)[O-] + methanol (CO): ΔH -71.9 kJ/mol
  broken: C-O in COCC[N+](=O)[O-] 361.5, H-H in hydrogen ([H][H]) 435.4
  formed: C-H in CC[N+](=O)[O-] 430.7, O-H in methanol (CO) 438.1